**Reaction thermochemistry (calculated, gas phase, 298.15 K, machine-learned potential, ±3 kJ/mol)**

reaction	type	reaction enthalpy (kJ/mol)	Gibbs energy of reaction (kJ/mol)
Cc1nccc(S(C)=O)n1 + O (water) → CSc1ccnc(C)n1 + OO (hydrogen peroxide)	reverse of the oxidation of the sulfur atom with hydrogen peroxide	196.9	190.8
CSc1ccnc(CCl)n1 + Cl (hydrogen chloride) → CSc1ccnc(C)n1 + ClCl (chlorine)	reverse of the chlorination of a saturated carbon	106.5	102.0
CSc1cc(Cl)nc(C)n1 + Cl (hydrogen chloride) → CSc1ccnc(C)n1 + ClCl (chlorine)	reverse of the chlorination of the aromatic ring	129.1	127.0
Cc1nccc(SCCl)n1 + Cl (hydrogen chloride) → CSc1ccnc(C)n1 + ClCl (chlorine)	reverse of the chlorination of a saturated carbon	107.2	103.9
CSc1cc([N+](=O)[O-])nc(C)n1 + O (water) → CSc1ccnc(C)n1 + O[N+](=O)[O-] (nitric acid)	reverse of the nitration of the aromatic ring with nitric acid	114.2	108.6
CSc1nc(C)ncc1Cl + Cl (hydrogen chloride) → CSc1ccnc(C)n1 + ClCl (chlorine)	reverse of the chlorination of the aromatic ring	116.3	113.5
CSc1nc(C)ncc1[N+](=O)[O-] + O (water) → CSc1ccnc(C)n1 + O[N+](=O)[O-] (nitric acid)	reverse of the nitration of the aromatic ring with nitric acid	107.5	99.4